**Conformers, calculated (gas phase, atoms numbered as in the SMILES, hydrogens last, from a machine-learned potential, ±0.4 kJ/mol)**

C=C(C)[C@@H](c1ccccc1)[C@H]1CO1:

conformer: shape | relative energy (kJ/mol)
1: C1-C2-C4-C5 -112°; C2-C4-C5-C6 55°; C2-C4-C11-C12 -148° | 0.0
2: C1-C2-C4-C5 -119°; C2-C4-C5-C6 46°; C2-C4-C11-C12 87° | 2.9
3: C1-C2-C4-C5 117°; C2-C4-C5-C6 143°; C2-C4-C11-C12 84° | 4.6
4: C1-C2-C4-C5 118°; C2-C4-C5-C6 74°; C2-C4-C11-C12 -151° | 6.6

C=C(C)[C@@H](c1ccccc1)[S@@](C)=O:

1: C1-C2-C4-C5 132°; C2-C4-C5-C6 73°; C2-C4-S11-C12 180° | 0.0
2: C1-C2-C4-C5 4°; C2-C4-C5-C6 64°; C2-C4-S11-C12 -178° | 0.5
3: C1-C2-C4-C5 121°; C2-C4-C5-C6 80°; C2-C4-S11-C12 58° | 5.2
4: C1-C2-C4-C5 -66°; C2-C4-C5-C6 76°; C2-C4-S11-C12 62° | 9.0
5: C1-C2-C4-C5 -20°; C2-C4-C5-C6 98°; C2-C4-S11-C12 -38° | 10.9

C=C(C)[C@@H](c1ccccc1)c1ccc(C#N)cc1:

1: C1-C2-C4-C5 -113°; C2-C4-C5-C6 33°; C2-C4-C11-C12 84° | 0.0
2: C1-C2-C4-C5 -13°; C2-C4-C5-C6 -88°; C2-C4-C11-C12 151° | 0.8
3: C1-C2-C4-C5 125°; C2-C4-C5-C6 89°; C2-C4-C11-C12 -171° | 3.8

C=C[C@@H](C(=C)C)c1ccccc1:

1: C1-C2-C3-C4 -126°; C2-C3-C4-C5 18°; C2-C3-C7-C8 99° | 0.0
2: C1-C2-C3-C4 114°; C2-C3-C4-C5 2°; C2-C3-C7-C8 104° | 2.0
3: C1-C2-C3-C4 13°; C2-C3-C4-C5 -107°; C2-C3-C7-C8 152° | 2.9
4: C1-C2-C3-C4 -17°; C2-C3-C4-C5 107°; C2-C3-C7-C8 -37° | 3.9
5: C1-C2-C3-C4 115°; C2-C3-C4-C5 -119°; C2-C3-C7-C8 -164° | 4.6